Deprotonation enthalpies of C=CC(CF)SC=CNC(C)=O, computed (isolated molecules, 298.15 K, machine-learned potential, ±0.5 kcal/mol)

| ion formed | atom | deprotonation enthalpy (kcal/mol) |
| --- | --- | --- |
| C=CC(CF)SC=C[N-]C(C)=O | N | 343.6 |
| C=CC(CF)SC=CNC([CH2-])=O | C | 359.1 |